Calculated reaction energies (isolated molecules, 298.15 K, machine-learned potential, ±0.03 eV)

reaction: type | reaction enthalpy (eV)
- CCc1ccc2ccc(C(C)(C)C)nc2c1 + ClCl ⇌ CCc1ccc2ccc(C(C)(C)C)nc2c1Cl + Cl: chlorination of the aromatic ring | -1.227
- CCc1ccc2ccc(C(C)(C)C)nc2c1 + ClCl ⇌ CCc1ccc2cc(Cl)c(C(C)(C)C)nc2c1 + Cl: chlorination of the aromatic ring | -1.097
- CCc1ccc2ccc(C(C)(C)C)nc2c1 + ClCl ⇌ CCc1ccc2ccc(C(C)(C)CCl)nc2c1 + Cl: chlorination of a saturated carbon | -1.277
- CCc1ccc2ccc(C(C)(C)C)nc2c1 + C ⇌ CC + CCc1ccc2ccc(C(C)C)nc2c1: exchange of groups with methane | 0.174
- CCc1ccc2ccc(C(C)(C)C)nc2c1 + O[N+](=O)[O-] ⇌ CCc1ccc2c([N+](=O)[O-])cc(C(C)(C)C)nc2c1 + O: nitration of the aromatic ring with nitric acid | -1.143
- CCc1ccc2ccc(C(C)(C)C)nc2c1 + O[N+](=O)[O-] ⇌ CCc1ccc2cc([N+](=O)[O-])c(C(C)(C)C)nc2c1 + O: nitration of the aromatic ring with nitric acid | -0.987
- CCc1ccc2ccc(C(C)(C)C)nc2c1 + ClCl ⇌ CC(Cl)c1ccc2ccc(C(C)(C)C)nc2c1 + Cl: chlorination of a saturated carbon | -1.313
- OB(O)N1CCCN1 + ClCl ⇌ OB(O)N1NCCC1Cl + Cl: chlorination of a saturated carbon | -1.351
- OB(O)N1CCCN1 + ClCl ⇌ OB(O)N1CCC(Cl)N1 + Cl: chlorination of a saturated carbon | -1.031
- C=CC=C(C=O)CCO + NO ⇌ C=CC=C(C=NO)CCO + O: oxime formation | -0.498
- C=CC=C(C=O)CCO + Cl ⇌ C=CCC(Cl)(C=O)CCO: addition of hydrogen chloride to the C=C bond | -0.233
- C=CC=C(C=O)CCO + Br ⇌ CC(Br)C=C(C=O)CCO: addition of hydrogen bromide to the C=C bond | -0.580
- C=CC=C(C=O)CCO + O ⇌ C=CC(O)C(C=O)CCO: addition of water to the C=C bond | 0.003
- C=CC=C(C=O)CCO + C#N ⇌ C=CC=C(CCO)C(O)C#N: addition of hydrogen cyanide to the carbonyl group | -0.416
- C=CC=C(C=O)CCO + O ⇌ C=CCC(O)(C=O)CCO: addition of water to the C=C bond | -0.194
- C=CC=C(C=O)CCO + BrBr ⇌ C=CC(Br)C(Br)(C=O)CCO: addition of bromine to the C=C bond | -0.674
- C=CC=C(C=O)CCO + C=C ⇌ O=CC1(CCO)C=CCCC1: Diels-Alder reaction with ethylene | -1.491
- CS(=O)(=O)C1CCC(S(C)(=O)=O)CC1 + ClCl ⇌ CS(=O)(=O)C1CCC(S(C)(=O)=O)C(Cl)C1 + Cl: chlorination of a saturated carbon | -1.185
- CS(=O)(=O)C1CCC(S(C)(=O)=O)CC1 + ClCl ⇌ CS(=O)(=O)C1CCC(S(=O)(=O)CCl)CC1 + Cl: chlorination of a saturated carbon | -1.007
- O=CCOC(=S)CC1CO1 + NO ⇌ ON=CCOC(=S)CC1CO1 + O: oxime formation | -0.575
- O=CCOC(=S)CC1CO1 + [H][H] ⇌ OCCOC(=S)CC1CO1: hydrogenation of the C=O bond | -0.953
- O=CCOC(=S)CC1CO1 + CN ⇌ CN=CCOC(=S)CC1CO1 + O: imine formation with methylamine | -0.255
- O=CCOC(=S)CC1CO1 + O ⇌ O=CCOC(=S)CC(O)CO: opening of the epoxide with water | -1.123
- O=CCOC(=S)CC1CO1 + C#N ⇌ N#CC(O)COC(=S)CC1CO1: addition of hydrogen cyanide to the carbonyl group | -0.698
- O=CCOC(=S)CC1CO1 + ClCl ⇌ O=CCOC(=S)CC1(Cl)CO1 + Cl: chlorination of a saturated carbon | -1.328
- O=CCOC(=S)CC1CO1 + OO ⇌ O=C(O)COC(=S)CC1CO1 + O: oxidation of the C(=O)-H group with hydrogen peroxide | -3.833
- O=CCOC(=S)CC1CO1 + CO ⇌ COC(O)COC(=S)CC1CO1: addition of methanol to the carbonyl group | -0.574
- O=CN1CCN(Cc2ccccc2)CC1 + ClCl ⇌ O=CN1CCN(Cc2cccc(Cl)c2)CC1 + Cl: chlorination of the aromatic ring | -1.281
- O=CN1CCN(Cc2ccccc2)CC1 + O[N+](=O)[O-] ⇌ O=CN1CCN(Cc2cccc([N+](=O)[O-])c2)CC1 + O: nitration of the aromatic ring with nitric acid | -1.321
- O=CN1CCN(Cc2ccccc2)CC1 + OO ⇌ O=C(O)N1CCN(Cc2ccccc2)CC1 + O: oxidation of the C(=O)-H group with hydrogen peroxide | -3.560
- O=CN1CCN(Cc2ccccc2)CC1 + C ⇌ CN1CCN(C=O)CC1 + Cc1ccccc1: exchange of groups with methane | 0.188
- O=CN1CCN(Cc2ccccc2)CC1 + ClCl ⇌ O=CN1CCN(Cc2ccccc2Cl)CC1 + Cl: chlorination of the aromatic ring | -1.254
- O=CN1CCN(Cc2ccccc2)CC1 + ClCl ⇌ O=CN1CCN(C(Cl)c2ccccc2)CC1 + Cl: chlorination of a saturated carbon | -1.426
- O=CN1CCN(Cc2ccccc2)CC1 + O[N+](=O)[O-] ⇌ O=CN1CCN(Cc2ccccc2[N+](=O)[O-])CC1 + O: nitration of the aromatic ring with nitric acid | -1.260
- O=CN1CCN(Cc2ccccc2)CC1 + ClCl ⇌ O=CN1CCN(Cc2ccccc2)C(Cl)C1 + Cl: chlorination of a saturated carbon | -1.549
- CSc1ccc2cc(N)oc2c1 + ClCl ⇌ Nc1cc2ccc(SCCl)cc2o1 + Cl: chlorination of a saturated carbon | -1.207
- CSc1ccc2cc(N)oc2c1 + O[N+](=O)[O-] ⇌ CSc1ccc2c([N+](=O)[O-])c(N)oc2c1 + O: nitration of the aromatic ring with nitric acid | -1.549
- CSc1ccc2cc(N)oc2c1 + OO ⇌ CS(=O)c1ccc2cc(N)oc2c1 + O: oxidation of the sulfur atom with hydrogen peroxide | -2.267
- CSc1ccc2cc(N)oc2c1 + ClCl ⇌ CSc1ccc2c(Cl)c(N)oc2c1 + Cl: chlorination of the aromatic ring | -1.186
- CSc1ccc2cc(N)oc2c1 + O[N+](=O)[O-] ⇌ CSc1cc2oc(N)cc2cc1[N+](=O)[O-] + O: nitration of the aromatic ring with nitric acid | -1.164
- CSc1ccc2cc(N)oc2c1 + ClCl ⇌ CSc1cc2oc(N)cc2cc1Cl + Cl: chlorination of the aromatic ring | -1.230